Calculated conformers (gas phase, atoms numbered as in the SMILES, hydrogens last, from a machine-learned potential, ±0.4 kJ/mol):

C#CCNC(=O)c1cccc(N(C)C)c1

conformer: shape | energy above the lowest (kJ/mol)
1: C2-C3-N4-C5 -180°; C3-N4-C5-O6 -4°; N4-C5-C7-C8 21°; C10-C11-N12-C13 -165° | 0.00
2: C2-C3-N4-C5 106°; C3-N4-C5-O6 7°; N4-C5-C7-C8 -23°; C10-C11-N12-C13 -164° | 1.44
3: C2-C3-N4-C5 102°; C3-N4-C5-O6 8°; N4-C5-C7-C8 -22°; C10-C11-N12-C13 19° | 1.72
4: C2-C3-N4-C5 -180°; C3-N4-C5-O6 -5°; N4-C5-C7-C8 -155°; C10-C11-N12-C13 -164° | 2.90

C#CCNC(=O)c1cccc(S(C)(=O)=O)c1

1: C2-C3-N4-C5 176°; C3-N4-C5-O6 -3°; N4-C5-C7-C8 -159°; C10-C11-S12-C13 -87° | 0.00
2: C2-C3-N4-C5 -177°; C3-N4-C5-O6 -4°; N4-C5-C7-C8 -158°; C10-C11-S12-C13 -87° | 0.08
3: C2-C3-N4-C5 179°; C3-N4-C5-O6 -4°; N4-C5-C7-C8 24°; C10-C11-S12-C13 102° | 3.30
4: C2-C3-N4-C5 179°; C3-N4-C5-O6 -3°; N4-C5-C7-C8 17°; C10-C11-S12-C13 -99° | 5.28

C#CCNC(=O)c1cccc(SC)c1

1: C2-C3-N4-C5 -175°; C3-N4-C5-O6 3°; N4-C5-C7-C8 -19°; C10-C11-S12-C13 -178° | 0.00
2: C2-C3-N4-C5 -174°; C3-N4-C5-O6 -4°; N4-C5-C7-C8 22°; C10-C11-S12-C13 -180° | 0.08
3: C2-C3-N4-C5 -114°; C3-N4-C5-O6 -6°; N4-C5-C7-C8 21°; C10-C11-S12-C13 178° | 1.61
4: C2-C3-N4-C5 -179°; C3-N4-C5-O6 3°; N4-C5-C7-C8 160°; C10-C11-S12-C13 55° | 6.12
5: C2-C3-N4-C5 177°; C3-N4-C5-O6 -3°; N4-C5-C7-C8 -159°; C10-C11-S12-C13 -96° | 6.56

C#Cc1cccc(C(=O)NCC(C)(C)C)c1

1: C6-C7-C8-O9 20°; C7-C8-N10-C11 180°; C8-N10-C11-C12 101°; N10-C11-C12-C13 60° | 0.00
2: C6-C7-C8-O9 23°; C7-C8-N10-C11 179°; C8-N10-C11-C12 -100°; N10-C11-C12-C13 180° | 0.20
3: C6-C7-C8-O9 151°; C7-C8-N10-C11 -179°; C8-N10-C11-C12 -105°; N10-C11-C12-C13 61° | 1.49
4: C6-C7-C8-O9 155°; C7-C8-N10-C11 -178°; C8-N10-C11-C12 99°; N10-C11-C12-C13 -180° | 1.57

C#Cc1cccc(C(=O)NCC2CC2)c1

1: C6-C7-C8-O9 -22°; C7-C8-N10-C11 -175°; C8-N10-C11-C12 92°; N10-C11-C12-C13 -79° | 0.00
2: C6-C7-C8-O9 22°; C7-C8-N10-C11 176°; C8-N10-C11-C12 170°; N10-C11-C12-C13 149° | 0.03
3: C6-C7-C8-O9 21°; C7-C8-N10-C11 174°; C8-N10-C11-C12 -81°; N10-C11-C12-C13 -152° | 0.10
4: C6-C7-C8-O9 -157°; C7-C8-N10-C11 175°; C8-N10-C11-C12 171°; N10-C11-C12-C13 149° | 1.43
5: C6-C7-C8-O9 22°; C7-C8-N10-C11 178°; C8-N10-C11-C12 -96°; N10-C11-C12-C13 -34° | 3.76

C#Cc1cccc(C(=O)NCN(C)C)c1

1: C6-C7-C8-O9 24°; C7-C8-N10-C11 -179°; C8-N10-C11-N12 98°; N10-C11-N12-C13 -64° | 0.00
2: C6-C7-C8-O9 -21°; C7-C8-N10-C11 -176°; C8-N10-C11-N12 96°; N10-C11-N12-C13 63° | 0.49
3: C6-C7-C8-O9 156°; C7-C8-N10-C11 -176°; C8-N10-C11-N12 95°; N10-C11-N12-C13 63° | 1.85
4: C6-C7-C8-O9 25°; C7-C8-N10-C11 -174°; C8-N10-C11-N12 112°; N10-C11-N12-C13 168° | 2.95
5: C6-C7-C8-O9 -153°; C7-C8-N10-C11 -173°; C8-N10-C11-N12 110°; N10-C11-N12-C13 167° | 4.15